Distorted molecules, computed positions (bohr) and forces (hartree/bohr, ±0.00018). Atoms in the order of the SMILES, hydrogens last

## CC(=O)N[C@H]1COC(=O)[C@H]1N

Energy above the relaxed shape: 0.0263 hartree

C1: at (-1.955, -1.162, -5.472); force (-0.0366, 0.0905, -0.0344)
C2: at (-1.407, 0.760, -3.341); force (0.0002, -0.0300, -0.0129)
O3: at (-2.038, 2.951, -3.532); force (0.0012, 0.0080, 0.0059)
N4: at (-0.197, -0.234, -1.282); force (-0.0065, -0.0116, -0.0130)
C5: at (0.674, 1.387, 0.682); force (-0.0288, 0.0308, -0.0059)
C6: at (-1.541, 2.501, 2.294); force (-0.0147, -0.0391, -0.0151)
O7: at (-2.083, 0.550, 4.201); force (0.0265, -0.0096, -0.0132)
C8: at (-0.057, -1.115, 4.201); force (-0.0315, 0.0315, 0.0248)
O9: at (0.025, -2.945, 5.482); force (-0.0016, -0.0203, 0.0071)
C10: at (1.987, -0.079, 2.627); force (0.0567, -0.0241, -0.0172)
N11: at (3.494, -2.217, 1.588); force (-0.0270, -0.0317, 0.0400)
H12: at (-4.062, -0.810, -6.066); force (0.0420, -0.0067, 0.0096)
H13: at (-1.741, -3.002, -5.054); force (0.0107, -0.0639, 0.0193)
H14: at (-0.733, -0.628, -7.130); force (-0.0136, -0.0059, 0.0162)
H15: at (0.661, -1.968, -1.418); force (-0.0056, 0.0136, 0.0026)
H16: at (1.730, 2.932, -0.119); force (0.0076, 0.0065, -0.0014)
H17: at (-3.276, 2.649, 1.182); force (0.0071, 0.0064, 0.0022)
H18: at (-1.067, 4.193, 3.244); force (0.0058, 0.0185, 0.0079)
H19: at (3.209, 1.222, 3.677); force (-0.0072, -0.0022, 0.0082)
H20: at (5.297, -1.794, 1.227); force (0.0089, 0.0051, 0.0028)
H21: at (3.403, -3.701, 3.001); force (0.0065, 0.0343, -0.0336)

## COC(=O)c1ccc(-c2ccncc2)cc1

Energy above the relaxed shape: 0.1377 hartree

C1: at (-5.218, -5.997, 6.488); force (-0.0001, 0.0004, 0.0003)
O2: at (-4.294, -4.224, 4.665); force (0.0009, 0.0001, -0.0001)
C3: at (-1.780, -4.286, 4.332); force (-0.0011, 0.0001, 0.0006)
O4: at (-0.402, -5.708, 5.461); force (0.0003, 0.0002, -0.0004)
C5: at (-0.908, -2.412, 2.430); force (-0.0016, 0.0000, 0.0006)
C6: at (-2.573, -0.781, 1.204); force (-0.0050, -0.0015, -0.0021)
C7: at (-1.662, 0.937, -0.554); force (-0.0180, -0.0243, 0.0186)
C8: at (0.913, 1.046, -1.125); force (-0.0684, -0.0614, 0.0887)
C9: at (1.290, 3.061, -2.511); force (0.2116, -0.0539, -0.1632)
C10: at (3.823, 2.234, -4.664); force (-0.0335, 0.0285, 0.0221)
C11: at (4.662, 4.012, -6.400); force (-0.0044, -0.0414, 0.0237)
N12: at (3.718, 6.343, -6.598); force (-0.0284, 0.0326, 0.0137)
C13: at (1.853, 6.943, -5.005); force (0.0330, -0.0008, -0.0355)
C14: at (0.878, 5.301, -3.205); force (-0.0812, 0.0931, 0.0354)
C15: at (2.565, -0.601, 0.114); force (0.0098, 0.0003, -0.0029)
C16: at (1.665, -2.312, 1.880); force (-0.0003, 0.0009, -0.0044)
H17: at (-4.768, -7.914, 5.908); force (0.0001, -0.0003, 0.0000)
H18: at (-4.376, -5.632, 8.326); force (-0.0001, -0.0001, -0.0002)
H19: at (-7.245, -5.711, 6.547); force (0.0000, -0.0001, 0.0001)
H20: at (-4.568, -0.872, 1.621); force (0.0002, -0.0003, 0.0007)
H21: at (-2.964, 2.176, -1.529); force (0.0005, 0.0003, 0.0013)
H22: at (4.651, 0.366, -4.639); force (-0.0027, -0.0018, 0.0024)
H23: at (6.163, 3.539, -7.708); force (0.0007, -0.0008, -0.0001)
H24: at (1.109, 8.841, -5.172); force (-0.0008, -0.0023, 0.0020)
H25: at (-0.604, 5.929, -1.950); force (-0.0113, 0.0302, -0.0013)
H26: at (4.568, -0.508, -0.281); force (-0.0001, 0.0017, 0.0009)
H27: at (2.930, -3.581, 2.862); force (0.0001, 0.0006, -0.0008)

## N#CCC(=C=O)Cc1cccs1

Energy above the relaxed shape: 0.0107 hartree

N1: at (0.868, 4.903, 4.142); force (-0.0001, 0.0005, 0.0002)
C2: at (1.896, 3.201, 3.237); force (0.0005, -0.0008, 0.0000)
C3: at (3.083, 0.989, 2.057); force (0.0069, 0.0005, 0.0016)
C4: at (1.569, -1.369, 2.580); force (0.0144, 0.0139, -0.0009)
C5: at (2.652, -3.327, 3.659); force (-0.0041, -0.0014, -0.0005)
O6: at (3.594, -5.078, 4.598); force (0.0003, 0.0015, -0.0005)
C7: at (-1.110, -1.259, 1.787); force (-0.0307, -0.0887, 0.0197)
C8: at (-1.552, -0.785, -0.899); force (0.0017, 0.0165, -0.0149)
C9: at (-2.582, 1.376, -1.870); force (-0.0007, 0.0000, -0.0043)
C10: at (-2.543, 1.440, -4.559); force (-0.0014, 0.0004, -0.0006)
C11: at (-1.465, -0.671, -5.573); force (-0.0004, 0.0008, 0.0004)
S12: at (-0.498, -2.739, -3.275); force (0.0009, -0.0008, 0.0015)
H13: at (5.012, 0.818, 2.747); force (0.0007, 0.0011, -0.0003)
H14: at (3.169, 1.338, 0.023); force (-0.0002, -0.0004, 0.0003)
H15: at (-1.976, -3.300, 2.256); force (0.0163, 0.0401, -0.0086)
H16: at (-2.236, -0.067, 2.955); force (-0.0048, 0.0176, 0.0066)
H17: at (-3.331, 2.865, -0.691); force (0.0008, 0.0001, 0.0000)
H18: at (-3.275, 2.978, -5.681); force (0.0000, -0.0004, 0.0001)
H19: at (-1.194, -1.127, -7.537); force (-0.0002, -0.0003, 0.0002)

## FC[C@@H]1C=C[C@@H](F)C=C1

Energy above the relaxed shape: 0.0809 hartree

F1: at (-5.207, 1.084, 2.620); force (0.0185, -0.0159, 0.0146)
C2: at (-2.749, 0.121, 3.093); force (0.0059, 0.1055, -0.1396)
C3: at (-1.754, -1.006, 0.417); force (0.0758, 0.0644, 0.0468)
C4: at (0.905, -2.262, 0.928); force (0.0081, 0.0454, -0.0319)
C5: at (3.107, -1.359, -0.273); force (-0.0883, -0.0774, 0.0762)
C6: at (2.852, 0.684, -1.940); force (0.1362, 0.0544, -0.0465)
F7: at (4.246, -0.024, -4.205); force (0.0027, -0.0073, -0.0055)
C8: at (0.606, 1.709, -2.872); force (-0.0653, 0.0024, 0.0505)
C9: at (-1.462, 1.121, -1.518); force (-0.0461, -0.0147, -0.0337)
H10: at (-2.628, -1.229, 4.268); force (-0.0095, -0.0980, 0.0954)
H11: at (-1.563, 1.720, 3.625); force (-0.0025, -0.0014, 0.0018)
H12: at (-3.076, -2.350, 0.076); force (-0.0400, -0.0401, -0.0253)
H13: at (0.887, -3.611, 2.443); force (0.0075, -0.0100, -0.0001)
H14: at (4.791, -2.423, 0.203); force (0.0068, 0.0148, -0.0088)
H15: at (4.317, 2.223, -1.281); force (-0.0322, -0.0170, -0.0035)
H16: at (0.391, 3.322, -4.055); force (0.0142, 0.0029, -0.0139)
H17: at (-3.188, 1.971, -2.398); force (0.0082, -0.0079, 0.0235)

## C=C(C)[C@H](Cl)CO

Energy above the relaxed shape: 0.1895 hartree

C1: at (2.219, 2.727, 1.964); force (-0.0064, -0.0058, -0.0066)
C2: at (0.177, 1.557, 0.845); force (0.0911, -0.0048, -0.0323)
C3: at (-2.473, 1.986, 1.536); force (0.0200, -0.1856, -0.0745)
C4: at (1.062, -0.262, -1.455); force (-0.2818, 0.0080, 0.0951)
Cl5: at (-0.312, 1.099, -4.114); force (0.0028, -0.0106, -0.0167)
C6: at (-0.125, -3.098, -0.659); force (-0.0024, 0.1371, -0.2869)
O7: at (0.834, -4.584, -2.996); force (0.0443, -0.0529, 0.1789)
H8: at (4.335, 2.609, 1.313); force (-0.0494, -0.0028, 0.0131)
H9: at (1.780, 3.903, 3.613); force (0.0092, -0.0003, -0.0066)
H10: at (-3.652, 2.278, 0.051); force (-0.0330, 0.0249, -0.0398)
H11: at (-3.273, -0.057, 2.324); force (0.0174, 0.0430, -0.0188)
H12: at (-2.497, 2.902, 3.009); force (-0.0155, 0.1142, 0.1439)
H13: at (2.731, -0.443, -1.381); force (0.2338, -0.0154, -0.0080)
H14: at (0.493, -3.895, 0.682); force (0.0977, -0.1042, 0.1891)
H15: at (-2.018, -2.801, -0.607); force (-0.0592, -0.0039, -0.0041)
H16: at (0.190, -4.047, -4.375); force (-0.0688, 0.0592, -0.1258)

## C=CCC(=O)C[C@H](O)C(C)=O

Energy above the relaxed shape: 0.1309 hartree

C1: at (5.754, -0.035, 5.399); force (-0.0440, -0.0380, -0.0421)
C2: at (3.415, 0.372, 4.497); force (0.0238, -0.0483, -0.0117)
C3: at (2.256, -1.687, 2.625); force (-0.0232, 0.1528, 0.0597)
C4: at (1.077, -0.014, 0.601); force (0.0800, -0.0735, -0.0968)
O5: at (1.602, 2.100, -0.008); force (-0.0108, 0.0494, 0.0344)
C6: at (0.536, -1.735, -1.711); force (0.0099, 0.0274, -0.0537)
C7: at (-1.559, -0.793, -3.270); force (-0.0384, 0.0745, 0.0035)
O8: at (-0.898, 1.452, -4.693); force (0.0166, 0.0207, 0.0189)
C9: at (-4.008, -0.081, -1.595); force (0.0598, 0.0721, -0.1291)
C10: at (-5.612, 2.035, -2.586); force (-0.0623, -0.0593, -0.0623)
O11: at (-4.373, -1.026, 0.292); force (-0.0269, -0.0713, 0.1315)
H12: at (6.655, 1.096, 6.650); force (0.0273, 0.0341, 0.0347)
H13: at (6.602, -1.803, 4.779); force (0.0073, 0.0058, 0.0055)
H14: at (2.325, 1.997, 4.925); force (-0.0089, 0.0108, 0.0029)
H15: at (3.539, -3.046, 2.289); force (0.0394, -0.0452, -0.0308)
H16: at (0.684, -2.286, 3.558); force (-0.0433, -0.0352, 0.0303)
H17: at (2.012, -2.456, -3.230); force (-0.0109, 0.0269, 0.0453)
H18: at (-0.153, -3.255, -0.911); force (-0.0322, -0.0921, 0.0374)
H19: at (-2.379, -1.932, -4.684); force (0.0024, -0.0269, -0.0163)
H20: at (-0.075, 2.764, -3.564); force (-0.0176, -0.0371, -0.0186)
H21: at (-6.001, 1.784, -4.814); force (0.0070, -0.0052, 0.0480)
H22: at (-4.930, 3.817, -2.720); force (0.0317, 0.0540, 0.0126)
H23: at (-7.481, 1.959, -1.644); force (0.0133, 0.0038, -0.0032)